**Bonds broken and formed, computed (isolated molecules, 298.15 K, bond dissociation enthalpies in kcal/mol, ±0.6 kcal/mol)**

NCc1cccc(C(=O)OCCl)c1 + water, O -> NCc1cccc(C(=O)OO)c1 + chloromethane, CCl: ΔH 58.8 kcal/mol
  broken: O-C in NCc1cccc(C(=O)OCCl)c1 84.6, O-H in water, O 118.6
  formed: O-O in NCc1cccc(C(=O)OO)c1 45.3, C-H in chloromethane, CCl 99.1

NCc1cccc(C(=O)OC[N+](=O)[O-])c1 + chlorine, ClCl -> O=C(OC[N+](=O)[O-])c1cccc(Cl)c1 + NCCl: ΔH -24.4 kcal/mol
  broken: C-C in NCc1cccc(C(=O)OC[N+](=O)[O-])c1 96.2, Cl-Cl in chlorine, ClCl 57.8
  formed: C-Cl in O=C(OC[N+](=O)[O-])c1cccc(Cl)c1 96.5, C-Cl in NCCl 81.9

Nc1cccc(C(=O)OCCc2ccccc2)c1 + chlorine, ClCl -> chlorobenzene, Clc1ccccc1 + Nc1cccc(C(=O)OCCCl)c1: ΔH -19.7 kcal/mol
  broken: C-C in Nc1cccc(C(=O)OCCc2ccccc2)c1 104.2, Cl-Cl in chlorine, ClCl 57.8
  formed: C-Cl in chlorobenzene, Clc1ccccc1 96.9, C-Cl in Nc1cccc(C(=O)OCCCl)c1 84.8

Nc1cccc(C(=O)OCCl)c1 + hydrogen peroxide, OO -> OOCCl + Nc1cccc(C(=O)O)c1: ΔH -6.5 kcal/mol
  broken: O-C in Nc1cccc(C(=O)OCCl)c1 96.7, O-O in hydrogen peroxide, OO 50.1
  formed: O-O in OOCCl 43.9, C-O in Nc1cccc(C(=O)O)c1 109.4